# Acidities of OCCOC1CCNC1, computed (isolated molecules, 298.15 K, from a machine-learned potential, ±0.5 kcal/mol)

ion formed	atom	deprotonation enthalpy (kcal/mol)
[O-]CCOC1CCNC1	O	371.4
OCCOC1CC[N-]C1	N	384.4